**Bonds broken and formed, computed (isolated molecules, 298.15 K, bond dissociation enthalpies in kcal/mol, ±0.5 kcal/mol)**

c1ccc2ocnc2c1 + ClCl (chlorine) -> Clc1ccc2ocnc2c1 + Cl (hydrogen chloride); broken C-H in c1ccc2ocnc2c1 113.3, Cl-Cl in ClCl (chlorine) 57.8; formed C-Cl in Clc1ccc2ocnc2c1 96.5, H-Cl in Cl (hydrogen chloride) 103.0; ΔH 171.1 - 199.5 = -28.4 kcal/mol